Reaction energies, computed (gas phase, 298.15 K, ±0.03 eV)

reaction	ΔH (eV)
O=Cc1ccc(O)[nH]1 + O[N+](=O)[O-] (nitric acid) = O=Cc1[nH]c(O)cc1[N+](=O)[O-] + O (water)	-1.181
O=Cc1ccc(O)[nH]1 + [H][H] (hydrogen) = OCc1ccc(O)[nH]1	-0.414
O=Cc1ccc(O)[nH]1 + ClCl (chlorine) = O=Cc1[nH]c(O)cc1Cl + Cl (hydrogen chloride)	-1.154
O=Cc1ccc(O)[nH]1 + O[N+](=O)[O-] (nitric acid) = O=Cc1cc([N+](=O)[O-])c(O)[nH]1 + O (water)	-1.545
O=[N+]([O-])c1ccc[nH]1 + 3 [H][H] (hydrogen) = Nc1ccc[nH]1 + 2 O (water)	-4.589
O=[N+]([O-])c1ccc[nH]1 + ClCl (chlorine) = O=[N+]([O-])c1ccc(Cl)[nH]1 + Cl (hydrogen chloride)	-1.120
O=[N+]([O-])c1ccc[nH]1 + O[N+](=O)[O-] (nitric acid) = O=[N+]([O-])c1cc[nH]c1[N+](=O)[O-] + O (water)	-0.819
O=[N+]([O-])c1ccc[nH]1 + ClCl (chlorine) = O=[N+]([O-])c1[nH]ccc1Cl + Cl (hydrogen chloride)	-1.029
OB(O)c1ccc[nH]1 + ClCl (chlorine) = OB(O)c1cc(Cl)c[nH]1 + Cl (hydrogen chloride)	-1.176
OB(O)c1ccc[nH]1 + O[N+](=O)[O-] (nitric acid) = O=[N+]([O-])c1ccc(B(O)O)[nH]1 + O (water)	-1.300
OB(O)c1ccc[nH]1 + O[N+](=O)[O-] (nitric acid) = O=[N+]([O-])c1c[nH]c(B(O)O)c1 + O (water)	-1.334
OB(O)c1ccc[nH]1 + ClCl (chlorine) = OB(O)c1[nH]ccc1Cl + Cl (hydrogen chloride)	-1.302
OCc1ccc(F)[nH]1 + ClCl (chlorine) = OCc1cc(Cl)c(F)[nH]1 + Cl (hydrogen chloride)	-1.088
OCc1ccc(F)[nH]1 + ClCl (chlorine) = OC(Cl)c1ccc(F)[nH]1 + Cl (hydrogen chloride)	-1.411
OCc1ccc(F)[nH]1 + ClCl (chlorine) = OCc1[nH]c(F)cc1Cl + Cl (hydrogen chloride)	-1.177
OCc1ccc(F)[nH]1 + O[N+](=O)[O-] (nitric acid) = O=[N+]([O-])c1cc(F)[nH]c1CO + O (water)	-1.362